# Bond lengths and angles (calculated, gas phase, atoms numbered as in the SMILES, hydrogens last)

## C[S@@](=O)CC(=O)S

bond: length (Å)
C1-S2: 1.795
S2=O3: 1.486
S2-C4: 1.822
C4-C5: 1.513
C5=O6: 1.206
C5-S7: 1.768

angle: value (degrees)
C1-S2-O3: 107.1
C1-S2-C4: 97.7
O3-S2-C4: 107.7
S2-C4-C5: 116.2
C4-C5-O6: 121.4
C4-C5-S7: 117.8
O6-C5-S7: 120.8

## C=C[C@@H](CCl)O/C=C\[SiH3]

bond: length (Å)
C1=C2: 1.331
C2-C3: 1.503
C3-C4: 1.514
C4-Cl5: 1.779
C3-O6: 1.416
O6-C7: 1.360
C7=C8: 1.335
C8-Si9: 1.853

angle: value (degrees)
C1-C2-C3: 124.1
C2-C3-C4: 109.9
C2-C3-O6: 112.0
C4-C3-O6: 107.1
C3-C4-Cl5: 111.5
C3-O6-C7: 115.8
O6-C7-C8: 120.6
C7-C8-Si9: 121.7

## C=C[C@@H](N/C=C/OC(C)=O)c1cccs1

bond: length (Å)
C1=C2: 1.331
C2-C3: 1.508
C3-N4: 1.454
N4-C5: 1.392
C5=C6: 1.334
C6-O7: 1.392
O7-C8: 1.351
C8-C9: 1.498
C8=O10: 1.203
C3-C11: 1.506
C11:C12: 1.366
C12:C13: 1.423
C13:C14: 1.364
C14:S15: 1.713
S15:C11: 1.720

angle: value (degrees)
C1-C2-C3: 125.6
C2-C3-N4: 107.7
C2-C3-C11: 113.8
N4-C3-C11: 114.4
C3-N4-C5: 119.6
N4-C5-C6: 125.7
C5-C6-O7: 117.3
C6-O7-C8: 116.6
O7-C8-C9: 110.3
O7-C8-O10: 124.0
C9-C8-O10: 125.7
C3-C11-C12: 127.8
C3-C11-S15: 121.3
C12-C11-S15: 110.9

## CCc1ccc2cccc(C#N)c2c1

bond: length (Å)
C1-C2: 1.528
C2-C3: 1.503
C3:C4: 1.418
C4:C5: 1.368
C5:C6: 1.417
C6:C7: 1.415
C7:C8: 1.372
C8:C9: 1.407
C9:C10: 1.378
C10-C11: 1.434
C11#N12: 1.159
C10:C13: 1.425
C13:C14: 1.416
C14:C3: 1.373
C13:C6: 1.417

angle: value (degrees)
C1-C2-C3: 111.9
C2-C3-C4: 119.6
C2-C3-C14: 121.4
C4-C3-C14: 119.0
C3-C4-C5: 121.2
C4-C5-C6: 120.6
C5-C6-C7: 121.8
C5-C6-C13: 118.6
C7-C6-C13: 119.6
C6-C7-C8: 121.0
C7-C8-C9: 120.1
C8-C9-C10: 120.1
C9-C10-C11: 119.6
C9-C10-C13: 121.2

## NS(=O)(=O)c1cc(CCCc2cc(C(F)(F)F)ccn2)cs1

bond: length (Å)
N1-S2: 1.634
S2=O3: 1.424
S2=O4: 1.424
S2-C5: 1.747
C5:C6: 1.367
C6:C7: 1.425
C7-C8: 1.501
C8-C9: 1.531
C9-C10: 1.531
C10-C11: 1.507
C11:C12: 1.392
C12:C13: 1.388
C13-C14: 1.503
C14-F15: 1.330
C14-F16: 1.342
C14-F17: 1.338
C13:C18: 1.386
C18:C19: 1.390
C19:N20: 1.333
C7:C21: 1.370
C21:S22: 1.711
S22:C5: 1.715
N20:C11: 1.339

angle: value (degrees)
N1-S2-O3: 106.1
N1-S2-O4: 105.9
N1-S2-C5: 107.5
O3-S2-O4: 122.8
O3-S2-C5: 106.6
O4-S2-C5: 107.2
S2-C5-C6: 125.9
S2-C5-S22: 121.6
C6-C5-S22: 112.5
C5-C6-C7: 112.4
C6-C7-C8: 124.1
C6-C7-C21: 111.2
C8-C7-C21: 124.7
C7-C8-C9: 113.9

## CNC(=O)NBr

bond: length (Å)
C1-N2: 1.447
N2-C3: 1.347
C3=O4: 1.216
C3-N5: 1.412
N5-Br6: 1.872

angle: value (degrees)
C1-N2-C3: 120.1
N2-C3-O4: 124.9
N2-C3-N5: 116.8
O4-C3-N5: 118.2
C3-N5-Br6: 119.0